Computed isomers of C10H20ClNOS2 (gas phase, 298.15 K, ±1 kJ/mol):

isomer: ΔH relative to the lowest isomer listed (kJ/mol)
- CSCS[C@]1(N(C)CCl)COC[C@H](C)C1: 0
- CSCS[C@]1(N(C)CCl)COC[C@@H](C)C1: 9